**Geometry and vibrations, calculated (gas phase, Å, at the energy minimum)**

**CN[C@@H]1[C@](Br)(C(F)(F)B(O)O)[C@@]1(CO)OC, C7H13BBrF2NO4**

29
CN[C@@H]1[C@](Br)(C(F)(F)B(O)O)[C@@]1(CO)OC C7H13BBrF2NO4
C 0.745 -1.949 -0.165
C 1.371 2.376 -1.135
H -1.616 -0.992 2.512
F 0.019 -2.985 0.395
F 2.051 -2.392 -0.186
O -0.434 -2.902 -2.214
H 1.827 2.598 -2.096
Br 1.203 -1.370 2.572
H 1.559 1.125 1.337
B 0.310 -1.877 -1.741
H -1.996 0.418 3.522
C -0.352 0.323 0.728
H 2.599 0.777 -0.809
H -2.815 0.204 1.961
H 0.301 2.550 -1.201
H 1.122 -0.168 -2.060
H -1.993 2.024 0.466
C -1.386 0.395 -0.371
C 1.099 0.621 0.491
H 1.790 3.045 -0.378
O 0.723 -0.912 -2.569
O -0.828 0.844 1.929
C -1.878 0.065 2.503
H -0.960 0.180 -1.345
H -0.652 -3.536 -1.529
O -1.910 1.708 -0.439
N 1.602 0.961 -0.812
C 0.678 -0.797 0.814
H -2.180 -0.333 -0.178

Harmonic vibrations (cm^-1): 38, 63, 88, 106, 121, 131, 141, 149, 162, 178, 188, 203, 218, 237, 254, 280, 298, 305, 324, 334, 368, 414, 420, 443, 531, 554, 555, 618, 647, 677, 737, 760, 801, 872, 922, 958, 1013, 1014, 1037, 1043, 1059, 1071, 1078, 1086, 1122, 1152, 1174, 1187, 1199, 1218, 1229, 1245, 1260, 1285, 1339, 1351, 1404, 1440, 1458, 1464, 1481, 1499, 1504, 1510, 1511, 1522, 1532, 1536, 3018, 3022, 3030, 3104, 3111, 3115, 3152, 3159, 3161, 3298, 3498, 3795, 3865
Zero-point energy: 583 kJ/mol
Entropy at 298.15 K (vibrations below 60 cm^-1 counted as 60): 560.1 J/(mol K)
Rotational constants (GHz): 0.457, 0.403, 0.307

**CN[C@H]1[C@@H](CO)Sc2ccncc2[C@@H]1C#N, C11H13N3OS**

29
CN[C@H]1[C@@H](CO)Sc2ccncc2[C@@H]1C#N C11H13N3OS
S -0.527 0.549 1.947
C -0.927 1.440 0.495
H 0.471 -2.221 -0.319
C -1.172 1.800 -1.856
H -0.262 -2.000 3.282
C 2.479 -0.701 -1.153
C -0.554 -0.514 -1.118
N 1.671 -0.585 0.054
H 1.598 0.384 0.344
H -1.775 4.603 -0.364
C -1.519 3.557 -0.471
C -1.774 -1.313 -1.290
H -0.029 -0.544 -2.074
C 0.344 -1.170 -0.041
N -1.483 3.084 -1.724
H 3.472 -0.308 -0.951
C -0.888 0.928 -0.803
H 2.579 -1.753 -1.416
C -0.364 -1.144 1.312
O 1.620 -1.545 2.718
C -1.251 2.793 0.649
H 0.360 -3.023 1.986
H 2.052 -1.293 1.889
N -2.724 -1.965 -1.392
H -1.293 3.235 1.635
C 0.336 -1.995 2.371
H 2.074 -0.165 -2.018
H -1.368 -1.552 1.180
H -1.143 1.418 -2.872

Harmonic vibrations (cm^-1): 35, 68, 89, 101, 115, 124, 164, 202, 228, 243, 248, 272, 300, 343, 358, 410, 451, 465, 481, 533, 538, 605, 633, 649, 706, 720, 753, 768, 813, 841, 852, 920, 946, 964, 988, 999, 1019, 1040, 1075, 1097, 1122, 1135, 1151, 1167, 1190, 1202, 1212, 1230, 1257, 1277, 1282, 1305, 1329, 1348, 1363, 1381, 1402, 1439, 1462, 1484, 1498, 1506, 1508, 1516, 1531, 1590, 1623, 2284, 2989, 3004, 3032, 3064, 3067, 3085, 3089, 3135, 3145, 3180, 3197, 3506, 3654
Zero-point energy: 611 kJ/mol
Entropy at 298.15 K (vibrations below 60 cm^-1 counted as 60): 505.5 J/(mol K)
Rotational constants (GHz): 0.682, 0.404, 0.359

**CN[C@H]1[C@H](COc2ccc3nsnc3c2)CNC[C@@H]2CCCC[C@H]21, C18H26N4OS**

50
CN[C@H]1[C@H](COc2ccc3nsnc3c2)CNC[C@@H]2CCCC[C@H]21 C18H26N4OS
O 1.826 0.043 -1.003
H -3.926 0.636 1.782
H -2.641 -1.338 1.771
C 0.606 -0.134 -1.717
H -0.715 0.968 4.050
H 3.912 0.488 0.248
H -2.626 2.146 3.023
C 0.295 -4.039 0.349
C 4.435 2.450 -0.399
H -0.616 0.411 0.412
H 1.280 -3.855 0.799
N -2.364 -0.640 -1.509
C -3.036 -1.119 -0.300
C 2.851 3.404 -2.038
H -0.074 0.693 -1.505
C -2.372 -0.624 0.985
C -0.021 -1.456 -1.311
H -0.917 -2.934 1.524
H 0.660 0.128 2.335
H -1.718 -2.621 -1.915
C 2.053 2.230 -1.998
H 0.444 -4.217 -0.716
H -0.159 -1.339 2.829
H -4.065 -0.752 -0.313
C -0.843 -0.517 0.940
N 4.671 4.693 -1.398
N 2.605 4.493 -2.782
C 4.037 3.522 -1.245
H -1.994 -0.186 3.748
C 3.658 1.334 -0.375
C 2.467 1.222 -1.169
C -0.083 -1.633 0.216
H 0.621 -2.251 -1.702
H 0.958 -1.571 0.566
C -1.272 0.470 3.256
H 5.329 2.535 0.199
H -3.052 -0.483 -2.230
H -3.006 1.360 0.471
H -1.223 -1.386 -3.077
H 0.815 -0.136 -2.792
C -0.319 -0.355 2.378
C -2.026 1.482 2.401
S 3.799 5.533 -2.463
C -2.917 0.758 1.379
C -1.370 -1.587 -2.013
H -1.300 2.114 1.884
H 1.166 2.168 -2.607
H -0.118 -4.950 0.776
N -0.642 -2.944 0.551
H -3.073 -2.213 -0.295

Harmonic vibrations (cm^-1): 13, 23, 41, 54, 67, 98, 103, 115, 154, 167, 196, 208, 212, 221, 245, 257, 274, 298, 304, 341, 348, 357, 376, 426, 434, 446, 478, 490, 505, 531, 539, 561, 587, 606, 626, 640, 676, 707, 753, 770, 777, 799, 817, 832, 838, 844, 847, 853, 870, 875, 883, 894, 897, 913, 939, 979, 981, 986, 994, 1005, 1023, 1051, 1068, 1084, 1095, 1108, 1118, 1131, 1138, 1142, 1143, 1149, 1178, 1185, 1203, 1213, 1226, 1237, 1255, 1259, 1267, 1280, 1287, 1298, 1305, 1311, 1324, 1332, 1341, 1354, 1361, 1370, 1372, 1375, 1380, 1385, 1399, 1404, 1407, 1417, 1431, 1437, 1462, 1479, 1486, 1490, 1491, 1494, 1497, 1504, 1506, 1508, 1516, 1527, 1527, 1536, 1570, 1663, 2950, 2967, 2991, 2997, 3012, 3012, 3014, 3022, 3031, 3033, 3037, 3051, 3056, 3061, 3066, 3067, 3078, 3081, 3085, 3090, 3121, 3199, 3219, 3235, 3523, 3556
Zero-point energy: 1135 kJ/mol
Entropy at 298.15 K (vibrations below 60 cm^-1 counted as 60): 630.3 J/(mol K)
Rotational constants (GHz): 0.387, 0.108, 0.103

**CN[C@H]1[C@H](COc2ccc3nsnc3c2)CNC[C@@H]2CCCC[C@@H]21, C18H26N4OS**

50
CN[C@H]1[C@H](COc2ccc3nsnc3c2)CNC[C@@H]2CCCC[C@@H]21 C18H26N4OS
C 0.904 -1.118 2.292
N -2.362 -4.002 -5.321
C -0.115 -2.389 -2.270
H 0.904 -2.173 2.577
H -2.205 4.171 1.552
H 0.889 2.400 0.242
H -1.501 0.595 0.498
C -1.623 2.703 0.076
C -0.430 3.178 2.268
H -2.474 2.515 2.035
C 3.351 2.055 0.344
H 1.402 -1.939 -3.728
H 0.011 0.866 4.054
H 2.873 2.923 0.796
H 3.232 2.131 -0.745
C -1.546 -3.453 -4.412
C 0.423 -2.378 -3.601
H -0.777 1.055 -1.043
H 0.095 -2.770 0.374
N -3.295 -4.023 -3.008
H 0.142 -2.885 -5.658
H -0.590 3.440 3.317
H 1.678 -0.619 2.885
H 3.467 0.077 0.706
C 0.460 1.491 0.681
C -1.346 -2.922 -1.992
O 0.710 -1.831 -1.357
H -1.770 -2.946 -1.002
C -0.902 1.358 -0.000
N 2.810 0.821 0.895
H -1.050 3.444 -0.490
H 2.207 -1.556 0.668
H 1.309 1.954 2.571
H 4.412 2.110 0.580
C -0.431 0.800 3.049
H -0.734 -1.252 0.003
C 1.510 0.418 0.341
H -1.480 1.083 3.150
H 1.559 0.394 -0.759
H -2.606 2.637 -0.392
C -1.767 3.172 1.523
C -2.078 -3.464 -3.083
C -0.262 -2.893 -4.657
H 0.211 3.956 1.844
C 1.263 -1.018 0.813
S -3.675 -4.473 -4.512
C 0.230 -1.756 -0.016
N -0.423 -0.568 2.544
H -0.916 -1.152 3.203
C 0.302 1.831 2.169

Harmonic vibrations (cm^-1): 16, 20, 40, 58, 76, 97, 114, 149, 156, 183, 186, 198, 214, 231, 250, 258, 298, 312, 330, 347, 352, 360, 376, 422, 434, 434, 462, 486, 504, 515, 538, 554, 593, 601, 625, 640, 675, 710, 758, 772, 786, 800, 824, 829, 832, 839, 845, 854, 859, 870, 883, 897, 918, 925, 957, 966, 979, 981, 986, 1014, 1032, 1046, 1051, 1060, 1092, 1098, 1112, 1127, 1132, 1141, 1152, 1158, 1169, 1185, 1201, 1218, 1228, 1244, 1250, 1257, 1263, 1284, 1293, 1295, 1305, 1319, 1326, 1339, 1342, 1347, 1358, 1368, 1376, 1383, 1386, 1390, 1399, 1407, 1420, 1425, 1427, 1447, 1460, 1487, 1490, 1490, 1492, 1497, 1500, 1504, 1510, 1514, 1520, 1525, 1530, 1532, 1570, 1663, 2940, 2948, 2966, 2991, 2997, 3009, 3014, 3015, 3016, 3026, 3030, 3054, 3059, 3064, 3070, 3072, 3076, 3079, 3088, 3120, 3124, 3199, 3219, 3237, 3525, 3549
Zero-point energy: 1135 kJ/mol
Entropy at 298.15 K (vibrations below 60 cm^-1 counted as 60): 624.8 J/(mol K)
Rotational constants (GHz): 0.426, 0.101, 0.095

**CN[C@H]1[C@H](Cc2ccccc2)O[C@H](C)[C@]1(O)B(O)O, C13H20BNO4**

39
CN[C@H]1[C@H](Cc2ccccc2)O[C@H](C)[C@]1(O)B(O)O C13H20BNO4
C 1.241 0.544 -0.884
O 1.664 0.499 2.620
C 1.037 -0.060 1.472
C 0.226 3.187 1.525
H -0.803 -1.515 0.197
N 1.189 2.343 0.824
B -0.237 -0.888 1.963
H 2.569 -2.370 2.096
H 0.683 4.146 1.758
C 2.039 -0.896 0.652
C 0.372 0.703 -2.125
H 1.283 -2.882 0.991
H 3.004 -0.370 0.694
C -3.320 -0.048 -1.586
H -0.053 2.707 2.462
H -2.221 -3.164 -2.321
H -0.688 3.358 0.946
H 0.127 -0.377 3.749
O -0.537 -0.898 3.284
H 1.551 2.826 0.014
C -0.995 -1.407 -2.270
H 2.961 -2.822 0.432
C -0.939 -0.029 -2.042
O -1.059 -1.565 1.122
H -4.220 0.486 -1.320
H -4.292 -1.958 -1.698
H 2.014 1.354 2.318
C -3.361 -1.420 -1.801
C 2.222 -2.334 1.063
O 1.528 -0.828 -0.676
H -0.089 -1.936 -2.532
C -2.196 -2.097 -2.149
C -2.117 0.640 -1.708
C 0.637 1.051 0.435
H 2.189 1.080 -1.046
H -0.453 1.116 0.343
H 0.945 0.346 -2.982
H -2.092 1.710 -1.543
H 0.193 1.770 -2.277

Harmonic vibrations (cm^-1): 32, 48, 61, 68, 72, 93, 124, 152, 157, 192, 204, 226, 251, 254, 288, 307, 338, 352, 365, 406, 414, 436, 475, 495, 512, 574, 582, 606, 620, 629, 637, 658, 689, 714, 717, 748, 773, 791, 827, 863, 874, 924, 935, 949, 970, 989, 995, 1008, 1020, 1025, 1038, 1052, 1070, 1078, 1106, 1121, 1135, 1146, 1153, 1163, 1171, 1175, 1187, 1201, 1211, 1232, 1251, 1292, 1317, 1334, 1336, 1350, 1357, 1366, 1379, 1399, 1415, 1426, 1456, 1464, 1468, 1474, 1480, 1488, 1498, 1507, 1512, 1526, 1534, 1631, 1653, 2953, 2965, 2996, 3014, 3040, 3046, 3090, 3090, 3127, 3130, 3133, 3164, 3183, 3192, 3199, 3210, 3540, 3620, 3799, 3805
Zero-point energy: 867 kJ/mol
Entropy at 298.15 K (vibrations below 60 cm^-1 counted as 60): 574.8 J/(mol K)
Rotational constants (GHz): 0.534, 0.310, 0.288

**CN[C@H]1[C@@H](Cc2ccccc2)O[C@H](C)[C@]1(O)B(O)O, C13H20BNO4**

39
CN[C@H]1[C@@H](Cc2ccccc2)O[C@H](C)[C@]1(O)B(O)O C13H20BNO4
H 3.217 -1.267 1.463
H 0.229 2.058 -2.079
H -3.780 -1.192 0.138
C -0.614 3.193 0.255
B -2.045 -2.037 0.084
O -0.239 -0.488 -2.206
H -2.284 -2.147 -2.613
H -1.023 -2.492 -3.800
C -0.284 -1.872 -1.884
H 0.266 4.654 3.185
H -1.603 4.577 1.562
H 2.305 3.314 2.769
H -0.183 -0.306 1.074
H 2.041 -1.286 -0.544
O -2.495 -3.113 0.777
O 0.064 -3.157 0.166
H -1.771 -3.731 0.920
C 0.186 -0.654 0.109
H 0.710 -2.308 -2.076
N 1.629 -0.760 0.214
C 0.602 1.535 -1.197
C 1.574 2.482 0.932
H 1.921 -0.359 2.232
H 1.014 -3.119 0.022
C 1.483 3.280 2.068
C -1.296 -2.583 -2.751
C -0.711 3.989 1.391
C 2.136 -1.156 1.519
C 0.338 4.034 2.303
C 0.528 2.429 0.011
H -1.432 3.168 -0.454
H 2.459 1.885 0.754
H -1.284 0.602 -0.805
H -1.329 -3.642 -2.492
C -0.516 -1.960 -0.360
C -0.253 0.297 -1.005
H 1.630 1.237 -1.388
H 1.708 -2.082 1.916
O -2.900 -1.020 -0.207

Harmonic vibrations (cm^-1): 25, 32, 45, 59, 73, 94, 123, 133, 160, 171, 185, 224, 243, 254, 256, 281, 317, 328, 352, 376, 385, 413, 422, 463, 478, 538, 548, 572, 599, 612, 626, 629, 675, 689, 710, 716, 766, 784, 828, 861, 873, 912, 926, 931, 954, 988, 1002, 1004, 1019, 1025, 1033, 1050, 1069, 1076, 1100, 1101, 1123, 1129, 1155, 1160, 1169, 1174, 1182, 1197, 1201, 1229, 1231, 1261, 1296, 1318, 1332, 1335, 1360, 1367, 1378, 1388, 1410, 1421, 1447, 1456, 1463, 1484, 1488, 1492, 1494, 1500, 1512, 1532, 1538, 1631, 1653, 2927, 2999, 3040, 3050, 3056, 3070, 3076, 3116, 3121, 3122, 3131, 3166, 3176, 3187, 3194, 3205, 3544, 3807, 3810, 3848
Zero-point energy: 863 kJ/mol
Entropy at 298.15 K (vibrations below 60 cm^-1 counted as 60): 587.2 J/(mol K)
Rotational constants (GHz): 0.634, 0.239, 0.228